Bonds broken and formed, calculated (isolated molecules, 298.15 K, bond dissociation enthalpies in kJ/mol, ±1.9 kJ/mol)

C#CC=NCCO + BrBr -> OCBr + C#CC=NCBr; broken C-C in C#CC=NCCO 301, Br-Br in BrBr 192; formed C-Br in OCBr 287, C-Br in C#CC=NCBr 218; ΔH 493 - 505 = -12 kJ/mol

C#CC=NCF + [H][H] -> C#C + C=NCF; broken C-C in C#CC=NCF 526, H-H in [H][H] 435; formed C-H in C#C 557, C-H in C=NCF 419; ΔH 961 - 976 = -15 kJ/mol